Electron affinities of radicals (calculated, isolated molecules, 298.15 K, machine-learned potential, ±2 kJ/mol)

| radical | anion | electron affinity (kJ/mol) |
| --- | --- | --- |
| [NH]NC1CC1C(F)(F)F | [NH-]NC1CC1C(F)(F)F | 54.6 |
| N[N]C1CC1C(F)(F)F | N[N-]C1CC1C(F)(F)F | 65.9 |
| [CH2]C(=O)NC1C2CCCCC21 | [CH2-]C(=O)NC1C2CCCCC21 | 154.5 |
| CC(=O)[N]C1C2CCCCC21 | CC(=O)[N-]C1C2CCCCC21 | 230.4 |